A relaxed molecule, calculated positions (Å). Atoms in the order of the SMILES, hydrogens last

C1: at (1.092, 1.474, -3.925)
C2: at (0.637, 0.499, -3.139)
C3: at (-0.726, -0.107, -3.260)
C4: at (-1.551, 0.062, -2.000)
O5: at (-0.875, -0.656, -0.954)
C6: at (-1.417, -0.525, 0.271)
O7: at (-2.418, 0.113, 0.481)
C8: at (-0.602, -1.238, 1.314)
C9: at (0.366, -0.301, 2.068)
C10: at (-0.410, 0.742, 2.867)
C11: at (1.307, 0.395, 1.088)
C12: at (1.183, -1.166, 3.024)
H13: at (2.082, 1.886, -3.795)
H14: at (0.485, 1.882, -4.723)
H15: at (1.268, 0.112, -2.348)
H16: at (-0.645, -1.175, -3.476)
H17: at (-1.267, 0.356, -4.088)
H18: at (-2.554, -0.345, -2.115)
H19: at (-1.638, 1.108, -1.714)
H20: at (-0.033, -2.033, 0.835)
H21: at (-1.297, -1.678, 2.029)
H22: at (-1.017, 1.372, 2.219)
H23: at (-1.077, 0.264, 3.586)
H24: at (0.283, 1.378, 3.418)
H25: at (2.035, 0.997, 1.634)
H26: at (1.851, -0.331, 0.482)
H27: at (0.765, 1.057, 0.413)
H28: at (1.764, -1.911, 2.480)
H29: at (0.534, -1.688, 3.729)
H30: at (1.876, -0.548, 3.597)

Bonds of each atom but hydrogen, with their lengths:
C1: C2 1.332, H13 1.080, H14 1.082
C2: C1 1.332, C3 1.497, H15 1.083
C3: C2 1.497, C4 1.516, H16 1.093, H17 1.092
C4: C3 1.516, O5 1.438, H18 1.089, H19 1.088
O5: C4 1.438, C6 1.346
C6: O5 1.346, O7 1.205, C8 1.503
O7: C6 1.205
C8: C6 1.503, C9 1.544, H20 1.089, H21 1.090
C9: C8 1.544, C10 1.526, C11 1.527, C12 1.526
C10: C9 1.526, H22 1.089, H23 1.091, H24 1.090
C11: C9 1.527, H25 1.091, H26 1.091, H27 1.090
C12: C9 1.526, H28 1.090, H29 1.091, H30 1.091

Double bonds: C1=C2, C6=O7

SMILES: C=CCCOC(=O)CC(C)(C)C